**Tautomeric equilibria (calculated, gas phase, 298.15 K, ±2 kJ/mol)**

tautomer A: tautomer B; ΔH (A to B) (kJ/mol); ΔG (A to B) (kJ/mol)
C#Cc1cccc(C(O)=CC=C)c1: C#Cc1cccc(C(=O)CC=C)c1; -24; -25
C#Cc1cccc(C(=O)C=CC)c1: C#Cc1cccc(C(=O)CC=C)c1; 16; 16